## Acidities (calculated, isolated molecules, 298.15 K, ±0.03 eV)

### C=CC(OCC=CCN)c1ccncc1

ion formed: atom; deprotonation enthalpy (eV)
- C=CC(OCC=CC[NH-])c1ccncc1: N; 16.372

### C=CC(OCC=CCO)C(C)(C)C

- C=CC(OCC=CC[O-])C(C)(C)C: O; 15.946

### C=CC(OCC=CCO)P(C)C

- C=CC(OCC=CC[O-])P(C)C: O; 16.054

### C=CC(OCC=CCOC)C(=O)OC

- C=C[C-](OCC=CCOC)C(=O)OC: C; 15.133

### C=CC(OCC=CN(C)C)c1ccc(N)cc1

- C=CC(OCC=CN(C)C)c1ccc([NH-])cc1: N; 15.690